## Calculated conformers (isolated molecules, atoms numbered as in the SMILES, hydrogens last, from a machine-learned potential, ±0.4 kJ/mol)

### CO/C=C\c1ccc(OC)cc1

| conformer | shape | relative energy (kJ/mol) |
| --- | --- | --- |
| 1 | C1-O2-C3-C4 -178°; C3-C4-C5-C6 -1°; C7-C8-O9-C10 -1° | 0.00 |
| 2 | C1-O2-C3-C4 -173°; C3-C4-C5-C6 179°; C7-C8-O9-C10 0° | 0.17 |

### Cc1nsnc1[C@H](N)NC(=O)CCNc1cccc2ccccc12

| conformer | shape | relative energy (kJ/mol) |
| --- | --- | --- |
| 1 | N5-C6-C7-N8 111°; C6-C7-N8-H29 -66°; C6-C7-N9-C10 -166°; C7-N9-C10-O11 -11°; N9-C10-C12-C13 -104° | 0.00 |
| 2 | N5-C6-C7-N8 114°; C6-C7-N8-H29 -66°; C6-C7-N9-C10 -169°; C7-N9-C10-O11 -1°; N9-C10-C12-C13 124°; hydrogen bond N14-H···O11 2.05 Å | 7.77 |
| 3 | N5-C6-C7-N8 114°; C6-C7-N8-H29 -67°; C6-C7-N9-C10 -169°; C7-N9-C10-O11 1°; N9-C10-C12-C13 -177°; hydrogen bond N14-H···O11 2.28 Å | 7.99 |
| 4 | N5-C6-C7-N8 47°; C6-C7-N8-H29 -52°; C6-C7-N9-C10 -102°; C7-N9-C10-O11 1°; N9-C10-C12-C13 121° | 10.70 |
| 5 | N5-C6-C7-N8 114°; C6-C7-N8-H29 -67°; C6-C7-N9-C10 -175°; C7-N9-C10-O11 3°; N9-C10-C12-C13 136° | 17.50 |

### O=Cc1cc(CCl)on1

| conformer | shape | relative energy (kJ/mol) |
| --- | --- | --- |
| 1 | O1-C2-C3-C4 -1°; C4-C5-C6-Cl7 -101° | 0.00 |
| 2 | O1-C2-C3-C4 -179°; C4-C5-C6-Cl7 0° | 18.41 |

### N[C@H](C=O)CF

| conformer | shape | relative energy (kJ/mol) |
| --- | --- | --- |
| 1 | H7-N1-C2-C3 71°; N1-C2-C3-O4 8°; N1-C2-C5-F6 64° | 0.00 |
| 2 | H7-N1-C2-C3 -15°; N1-C2-C3-O4 10°; N1-C2-C5-F6 -176°; hydrogen bond N1-H···O4 2.18 Å | 0.95 |
| 3 | H7-N1-C2-C3 -35°; N1-C2-C3-O4 13°; N1-C2-C5-F6 -68° | 4.14 |
| 4 | H7-N1-C2-C3 65°; N1-C2-C3-O4 167°; N1-C2-C5-F6 62° | 4.78 |
| 5 | H7-N1-C2-C3 52°; N1-C2-C3-O4 -122°; N1-C2-C5-F6 -69° | 13.37 |